Calculated positions (Å), relaxed molecules. Atoms in the order of the SMILES, hydrogens last

S=C(Cc1ccncc1)OCc1ccccc1

{"atoms": ["S", "C", "C", "C", "C", "C", "N", "C", "C", "O", "C", "C", "C", "C", "C", "C", "C", "H", "H", "H", "H", "H", "H", "H", "H", "H", "H", "H", "H", "H"],
 "positions": [[-0.708, -2.703, 1.443], [0.053, -2.306, 0.061], [1.549, -2.352, -0.133], [2.061, -0.932, -0.143], [2.041, -0.163, 1.017], [2.429, 1.169, 0.95], [2.83, 1.772, -0.172], [2.859, 1.023, -1.277], [2.484, -0.316, -1.314], [-0.514, -1.829, -1.047], [-1.881, -1.374, -0.975], [-1.95, -0.042, -0.282], [-1.062, 0.974, -0.635], [-1.113, 2.204, 0.007], [-2.063, 2.433, 0.997], [-2.955, 1.426, 1.348], [-2.891, 0.188, 0.716], [1.991, -2.926, 0.675], [1.769, -2.833, -1.086], [1.705, -0.586, 1.954], [2.409, 1.785, 1.839], [3.189, 1.521, -2.18], [2.514, -0.862, -2.248], [-2.49, -2.118, -0.466], [-2.179, -1.299, -2.019], [-0.315, 0.792, -1.398], [-0.408, 2.978, -0.262], [-2.104, 3.39, 1.497], [-3.687, 1.597, 2.125], [-3.562, -0.608, 1.011]]}

Bonds of each atom but hydrogen, with their lengths:
S1: C2 1.627
C2: S1 1.627, C3 1.509, O10 1.333
C3: C2 1.509, C4 1.510, H18 1.085, H19 1.090
C4: C3 1.510, C5 1.392, C9 1.389
C5: C4 1.392, C6 1.389, H20 1.082
C6: C5 1.389, N7 1.335, H21 1.082
N7: C6 1.335, C8 1.335
C8: N7 1.335, C9 1.391, H22 1.083
C9: C4 1.389, C8 1.391, H23 1.082
O10: C2 1.333, C11 1.443
C11: O10 1.443, C12 1.503, H24 1.088, H25 1.088
C12: C11 1.503, C13 1.395, C17 1.391
C13: C12 1.395, C14 1.388, H26 1.083
C14: C13 1.388, C15 1.391, H27 1.081
C15: C14 1.391, C16 1.390, H28 1.081
C16: C15 1.390, C17 1.391, H29 1.081
C17: C12 1.391, C16 1.391, H30 1.082

Angles: S1–C2–C3 124°, S1–C2–O10 126°, C3–C2–O10 109°, C2–C3–C4 108°, C3–C4–C5 121°, C3–C4–C9 122°, C5–C4–C9 118°, C4–C5–C6 119°, C5–C6–N7 124°, C6–N7–C8 117°, N7–C8–C9 124°, C4–C9–C8 119°, C2–O10–C11 118°, O10–C11–C12 110°, C11–C12–C13 120°, C11–C12–C17 121°, C13–C12–C17 119°, C12–C13–C14 120°, C13–C14–C15 120°, C14–C15–C16 120°, C15–C16–C17 120°, C12–C17–C16 120°

N#Cc1ccc([C@H]2C=C[C@H](CCO)C=C2)cc1

{"atoms": ["N", "C", "C", "C", "C", "C", "C", "C", "C", "C", "C", "C", "O", "C", "C", "C", "C", "H", "H", "H", "H", "H", "H", "H", "H", "H", "H", "H", "H", "H", "H", "H"],
 "positions": [[1.262, 4.063, -5.499], [0.977, 3.307, -4.67], [0.627, 2.368, -3.643], [-0.184, 1.276, -3.948], [-0.514, 0.369, -2.947], [-0.047, 0.538, -1.647], [-0.4, -0.451, -0.552], [0.843, -1.103, -0.012], [1.205, -1.066, 1.27], [0.412, -0.403, 2.356], [0.102, -1.39, 3.498], [-0.738, -2.59, 3.092], [-2.096, -2.269, 2.836], [-0.823, 0.255, 1.816], [-1.191, 0.226, 0.533], [0.762, 1.638, -1.355], [1.101, 2.551, -2.341], [-0.546, 1.141, -4.955], [-1.143, -0.479, -3.184], [-1.026, -1.221, -1.015], [1.472, -1.61, -0.735], [2.124, -1.557, 1.572], [1.036, 0.382, 2.802], [1.051, -1.755, 3.899], [-0.41, -0.862, 4.306], [-0.29, -3.085, 2.223], [-0.758, -3.311, 3.907], [-2.118, -1.65, 2.103], [-1.447, 0.776, 2.533], [-2.096, 0.734, 0.222], [1.129, 1.773, -0.346], [1.728, 3.401, -2.115]]}

Bonds of each atom but hydrogen, with their lengths:
N1: C2 1.158
C2: N1 1.158, C3 1.435
C3: C2 1.435, C4 1.394, C17 1.398
C4: C3 1.394, C5 1.391, H18 1.079
C5: C4 1.391, C6 1.392, H19 1.082
C6: C5 1.392, C7 1.517, C16 1.396
C7: C6 1.517, C8 1.504, C15 1.504, H20 1.095
C8: C7 1.504, C9 1.333, H21 1.084
C9: C8 1.333, C10 1.499, H22 1.085
C10: C9 1.499, C11 1.541, C14 1.500, H23 1.098
C11: C10 1.541, C12 1.520, H24 1.093, H25 1.093
C12: C11 1.520, O13 1.419, H26 1.096, H27 1.088
O13: C12 1.419, H28 0.960
C14: C10 1.500, C15 1.335, H29 1.084
C15: C7 1.504, C14 1.335, H30 1.083
C16: C6 1.396, C17 1.386, H31 1.082
C17: C3 1.398, C16 1.386, H32 1.080

Angles: N1–C2–C3 180°, C2–C3–C4 120°, C2–C3–C17 120°, C4–C3–C17 120°, C3–C4–C5 119°, C4–C5–C6 121°, C5–C6–C7 121°, C5–C6–C16 119°, C7–C6–C16 120°, C6–C7–C8 110°, C6–C7–C15 110°, C8–C7–C15 112°, C7–C8–C9 124°, C8–C9–C10 124°, C9–C10–C11 111°, C9–C10–C14 112°, C11–C10–C14 112°, C10–C11–C12 115°, C11–C12–O13 113°, C10–C14–C15 124°, C7–C15–C14 124°, C6–C16–C17 121°, C3–C17–C16 120°

CP(C)[C@@H]1O[C@H]1c1ccc(C#N)cc1

{"atoms": ["C", "P", "C", "C", "O", "C", "C", "C", "C", "C", "C", "N", "C", "C", "H", "H", "H", "H", "H", "H", "H", "H", "H", "H", "H", "H"],
 "positions": [[-0.189, -3.167, -1.734], [-1.703, -2.224, -1.303], [-2.232, -1.725, -2.99], [-0.953, -0.624, -0.821], [0.179, -0.114, -1.554], [0.37, -0.485, -0.19], [0.651, 0.613, 0.768], [0.399, 1.939, 0.421], [0.639, 2.957, 1.331], [1.136, 2.65, 2.6], [1.386, 3.702, 3.542], [1.59, 4.552, 4.302], [1.395, 1.325, 2.95], [1.157, 0.314, 2.031], [0.283, -3.557, -0.835], [-0.487, -4.018, -2.345], [0.52, -2.556, -2.293], [-1.405, -1.297, -3.556], [-2.618, -2.596, -3.517], [-3.035, -0.992, -2.918], [-1.675, 0.15, -0.568], [0.963, -1.383, -0.052], [0.03, 2.164, -0.57], [0.45, 3.987, 1.067], [1.784, 1.098, 3.932], [1.365, -0.714, 2.298]]}

Bonds of each atom but hydrogen, with their lengths:
C1: P2 1.835, H15 1.088, H16 1.089, H17 1.090
P2: C1 1.835, C3 1.837, C4 1.832
C3: P2 1.837, H18 1.090, H19 1.089, H20 1.090
C4: P2 1.832, O5 1.442, C6 1.472, H21 1.088
O5: C4 1.442, C6 1.426
C6: C4 1.472, O5 1.426, C7 1.484, H22 1.085
C7: C6 1.484, C8 1.394, C14 1.393
C8: C7 1.394, C9 1.386, H23 1.081
C9: C8 1.386, C10 1.397, H24 1.080
C10: C9 1.397, C11 1.434, C13 1.395
C11: C10 1.434, N12 1.158
N12: C11 1.158
C13: C10 1.395, C14 1.387, H25 1.080
C14: C7 1.393, C13 1.387, H26 1.082

Angles: C1–P2–C3 99°, C1–P2–C4 100°, C3–P2–C4 97°, P2–C4–O5 120°, P2–C4–C6 124°, O5–C4–C6 59°, C4–O5–C6 62°, C4–C6–O5 60°, C4–C6–C7 121°, O5–C6–C7 117°, C6–C7–C8 121°, C6–C7–C14 120°, C8–C7–C14 120°, C7–C8–C9 120°, C8–C9–C10 120°, C9–C10–C11 120°, C9–C10–C13 120°, C11–C10–C13 120°, C10–C11–N12 180°, C10–C13–C14 120°, C7–C14–C13 120°